Reaction thermochemistry, computed (isolated molecules, 298.15 K, machine-learned potential, ±3 kJ/mol)

reaction: type | ΔH (kJ/mol)
- CC(=O)OC(CN)CO + ClCl = CC(=O)OC(Cl)(CN)CO + Cl: chlorination of a saturated carbon | -126
- CC(=O)OC(CN)CO + C = CC(=O)OCCO + CCN: exchange of groups with methane | 30
- CC(=O)OC(CN)CO + ClCl = CC(=O)OC(CO)C(N)Cl + Cl: chlorination of a saturated carbon | -138
- CC(=O)OC(CN)CO = C=C(CN)OC(C)=O + O: loss of water | 48